# Geometry, computed (gas phase, Å, at the energy minimum)

37
C12H21NO3
C 0.17 1.81 1.63
N -0.91 -1.46 -3.42
H -0.10 1.17 2.46
O 0.72 -1.09 -1.73
H -2.81 1.75 -0.11
H -2.44 -0.46 -1.16
C -1.41 -0.20 -1.37
H 2.85 -3.17 1.41
H -2.26 2.85 1.15
H -0.31 3.57 -0.28
H -0.89 -0.64 1.99
H -0.40 -2.24 -3.82
H 0.03 2.84 1.95
C -0.60 0.10 -0.11
H -1.62 -1.69 0.76
C -0.80 -1.01 0.97
O 1.99 0.16 -0.35
C 0.80 -0.54 -0.44
C -0.70 1.56 0.39
H -0.93 -2.31 -1.56
H 2.12 0.60 -1.20
C 1.59 -1.51 1.84
C -0.27 2.56 -0.69
C 0.60 -1.58 0.70
H 3.61 -1.91 2.42
H -0.91 2.53 -1.57
H -2.51 1.14 1.52
C -0.67 -1.35 -2.02
C 2.95 -2.09 1.57
O 1.30 -1.03 2.91
C -2.16 1.84 0.76
H -1.39 0.64 -2.06
H -0.62 -0.62 -3.90
H 3.36 -1.65 0.67
H 0.76 2.38 -1.01
H 1.22 1.65 1.42
H 0.63 -2.60 0.29
SMILES: CC(=O)[C@H]1C[C@]2(C(C)(C)C)C[C@@H](N)O[C@]12O

37
C12H21NO3
H -1.42 -1.75 -1.72
C -1.56 -1.09 0.35
O 0.99 1.00 -1.33
H -1.66 1.98 0.34
H -0.56 2.52 -2.74
H -1.78 1.16 -1.22
C -0.57 0.08 0.23
H -1.64 -3.14 0.99
H 1.83 -1.18 1.04
O 1.04 -1.25 -1.35
H -3.38 -1.50 1.44
H -0.47 -2.19 1.90
C 3.97 0.20 0.03
C 1.56 -0.15 0.79
H -2.86 -2.30 -0.88
H 4.72 0.97 -0.07
H -2.76 -0.63 -1.43
H 3.65 -0.16 -0.95
C -1.12 1.36 -0.37
N -0.16 3.00 -1.94
H 0.01 -0.22 2.39
C -2.18 -1.45 -1.01
C 0.78 -0.14 -0.55
O 2.77 1.84 1.28
C -0.89 -2.35 0.91
H 0.36 1.40 1.77
H 0.81 -1.00 -2.25
C 2.77 0.74 0.77
C 0.12 2.08 -0.89
H 0.64 2.62 -0.10
H -0.10 -2.70 0.25
H -3.25 0.17 0.90
C 0.29 0.34 1.51
H 0.68 3.47 -2.24
H -2.30 -0.39 2.28
H 4.37 -0.65 0.57
C -2.69 -0.67 1.30
SMILES: CC(=O)[C@H]1C[C@@]2(C(C)(C)C)C[C@H](N)O[C@@]12O

17
C4H9ClN2S
H 0.49 0.34 0.89
H 0.93 2.39 -0.90
H 0.25 -1.42 2.23
S -1.35 -1.20 -1.72
H 1.04 -2.97 1.84
N 0.20 -2.00 0.25
H -0.54 3.05 -1.62
C -0.45 -0.94 -0.35
Cl 2.46 -1.11 1.48
C 0.84 -1.96 1.50
H 0.26 -2.82 -0.32
H -1.89 1.22 -0.60
C -0.06 2.13 -1.28
H -1.03 2.12 0.65
N -0.31 0.23 0.29
C -0.90 1.47 -0.21
H 0.06 1.47 -2.13
SMILES: CCNC(=S)NCCl

22
C7H12O3
H -2.59 2.39 0.13
O -1.93 -0.26 -1.80
H 3.95 -0.47 1.75
H -3.63 2.83 -2.01
H -1.03 0.66 1.31
C -2.14 0.40 -0.58
H 0.25 -0.88 -1.00
C 3.58 -1.46 1.49
C 2.46 -1.36 0.46
C -2.41 1.88 -0.82
H -3.03 -0.01 -0.07
H 2.09 -2.34 0.18
H -1.53 2.32 -1.31
H 4.40 -2.05 1.10
O 1.25 -0.04 2.05
C -0.96 0.23 0.32
H -2.63 0.03 -2.39
H 2.81 -0.90 -0.46
H 3.22 -1.93 2.40
O -3.55 1.94 -1.67
C 1.28 -0.55 0.94
C 0.15 -0.42 -0.02
SMILES: CCC(=O)/C=C/[C@H](O)CO

22
C7H12O3
C 0.29 1.72 0.59
H -1.00 -3.01 -0.54
H 1.16 -2.42 -2.64
C 0.66 -3.08 -1.94
H -2.03 -0.89 0.35
O 1.34 1.24 1.42
H 0.31 2.64 2.90
C -0.47 -2.35 -1.24
C -1.08 -0.39 0.24
H -1.23 -2.01 -1.95
O -0.36 3.14 2.43
H -1.80 1.31 1.20
H 0.29 -3.95 -2.47
H 1.41 -3.41 -1.22
C -0.02 -1.15 -0.45
H 1.60 0.40 1.02
H -0.81 3.57 0.51
H 0.62 1.75 -0.45
H 0.91 3.74 0.90
C -0.95 0.86 0.70
C 0.01 3.13 1.07
O 1.16 -0.84 -0.39
SMILES: CCC(=O)/C=C\[C@H](O)CO

18
C6H9BO2
C -0.60 2.11 0.35
H -2.47 0.70 -0.77
H 3.56 -3.13 -0.07
B -2.13 2.35 0.20
C 2.52 -2.89 -0.21
H 0.78 -0.10 -1.66
C 1.99 -1.78 0.30
H -3.61 3.53 0.56
C 0.42 -0.10 -0.64
O -2.95 1.46 -0.44
H 0.03 2.83 0.86
H 0.08 -1.25 1.12
H 2.61 -1.09 0.85
H 1.92 -3.59 -0.77
O -2.66 3.48 0.71
C 0.55 -1.38 0.14
H 0.01 -2.18 -0.38
C -0.04 1.02 -0.14
SMILES: C=CCC=C=CB(O)O